Calculated conformers (isolated molecules, atoms numbered as in the SMILES, hydrogens last, machine-learned potential, ±0.1 kcal/mol)

**OC(O)c1ccccc1**

| conformer | shape | energy above the lowest (kcal/mol) |
| --- | --- | --- |
| 1 | H10-O1-C2-O3 57°; O1-C2-O3-H12 69°; O1-C2-C4-C5 -169° | 0.00 |
| 2 | H10-O1-C2-O3 79°; O1-C2-O3-H12 -78°; O1-C2-C4-C5 154° | 2.27 |
| 3 | H10-O1-C2-O3 -76°; O1-C2-O3-H12 77°; O1-C2-C4-C5 -31° | 3.53 |
| 4 | H10-O1-C2-O3 -87°; O1-C2-O3-H12 89°; O1-C2-C4-C5 116° | 4.00 |
| 5 | H10-O1-C2-O3 -73°; O1-C2-O3-H12 73°; O1-C2-C4-C5 -120° | 4.31 |

**CN(C)[C@@H]1CCNC[C@@H]1CCc1cn[nH]c1**

| conformer | shape | energy above the lowest (kcal/mol) |
| --- | --- | --- |
| 1 | C1-N2-C4-C5 -177°; C8-C9-C10-C11 64°; C9-C10-C11-C12 57°; C10-C11-C12-C13 62°; N2 on C4 equatorial; C10 on C9 axial | 0.00 |
| 2 | C1-N2-C4-C5 179°; C8-C9-C10-C11 83°; C9-C10-C11-C12 -69°; C10-C11-C12-C13 121°; N2 on C4 equatorial; C10 on C9 axial | 1.43 |
| 3 | C1-N2-C4-C5 -166°; C8-C9-C10-C11 144°; C9-C10-C11-C12 -60°; C10-C11-C12-C13 133°; N2 on C4 equatorial; C10 on C9 axial | 1.88 |
| 4 | C1-N2-C4-C5 -92°; C8-C9-C10-C11 57°; C9-C10-C11-C12 171°; C10-C11-C12-C13 75°; N2 on C4 equatorial; C10 on C9 axial | 3.64 |
| 5 | C1-N2-C4-C5 -92°; C8-C9-C10-C11 56°; C9-C10-C11-C12 170°; C10-C11-C12-C13 -138°; N2 on C4 equatorial; C10 on C9 axial | 4.06 |

**c1ccc2c(Cc3nnsn3)cccc2c1**

| conformer | shape | energy above the lowest (kcal/mol) |
| --- | --- | --- |
| 1 | C4-C5-C6-C7 -73°; C5-C6-C7-N8 117° | 0.00 |
| 2 | C4-C5-C6-C7 77°; C5-C6-C7-N8 72° | 0.04 |
| 3 | C4-C5-C6-C7 -179°; C5-C6-C7-N8 85° | 1.04 |

**O=C[C@@H]1C(=O)N[C@@H]1[C@H]1CO1**

| conformer | shape | energy above the lowest (kcal/mol) |
| --- | --- | --- |
| 1 | O1-C2-C3-C4 126°; N6-C7-C8-C9 -27° | 0.00 |
| 2 | O1-C2-C3-C4 -164°; N6-C7-C8-C9 -148° | 1.94 |
| 3 | O1-C2-C3-C4 64°; N6-C7-C8-C9 106° | 2.41 |

**O=C[C@@H]1C(=O)N[C@H]1[C@@H]1CO1**

| conformer | shape | energy above the lowest (kcal/mol) |
| --- | --- | --- |
| 1 | O1-C2-C3-C4 105°; N6-C7-C8-C9 25° | 0.00 |
| 2 | O1-C2-C3-C4 110°; N6-C7-C8-C9 144° | 0.52 |
| 3 | O1-C2-C3-C4 95°; N6-C7-C8-C9 -106° | 1.03 |

**O=C[C@@H]1C(=O)N[C@H]1[C@H]1CO1**

| conformer | shape | energy above the lowest (kcal/mol) |
| --- | --- | --- |
| 1 | O1-C2-C3-C4 107°; N6-C7-C8-C9 -152° | 0.00 |
| 2 | O1-C2-C3-C4 105°; N6-C7-C8-C9 -17° | 0.34 |
| 3 | O1-C2-C3-C4 98°; N6-C7-C8-C9 70° | 2.12 |